## Computed conformers (isolated molecules, atoms numbered as in the SMILES, hydrogens last, ±0.1 kcal/mol)

### COC/C=N/CS

conformer	shape	relative energy (kcal/mol)
1	C1-O2-C3-C4 71°; O2-C3-C4-N5 -126°; C4-N5-C6-S7 -110°; N5-C6-S7-H16 -60°	0.00
2	C1-O2-C3-C4 178°; O2-C3-C4-N5 144°; C4-N5-C6-S7 -109°; N5-C6-S7-H16 -60°	0.14
3	C1-O2-C3-C4 -74°; O2-C3-C4-N5 0°; C4-N5-C6-S7 -111°; N5-C6-S7-H16 -63°	1.33
4	C1-O2-C3-C4 -84°; O2-C3-C4-N5 -145°; C4-N5-C6-S7 109°; N5-C6-S7-H16 59°	1.62
5	C1-O2-C3-C4 -73°; O2-C3-C4-N5 0°; C4-N5-C6-S7 110°; N5-C6-S7-H16 58°	1.64

### CC#CC(=O)CC(=O)S

conformer	shape	relative energy (kcal/mol)
1	C3-C4-C6-C7 82°; C4-C6-C7-O8 -121°; C6-C7-S9-H15 -3°	0.00
2	C3-C4-C6-C7 -51°; C4-C6-C7-O8 106°; C6-C7-S9-H15 177°	0.28
3	C3-C4-C6-C7 -60°; C4-C6-C7-O8 -30°; C6-C7-S9-H15 175°	0.69
4	C3-C4-C6-C7 -66°; C4-C6-C7-O8 -25°; C6-C7-S9-H15 175°	0.70
5	C3-C4-C6-C7 -178°; C4-C6-C7-O8 88°; C6-C7-S9-H15 177°	0.83

### C[S@](=O)[C@H](c1ccccc1)c1ccc(Cl)cc1

conformer	shape	relative energy (kcal/mol)
1	C1-S2-C4-C5 -172°; S2-C4-C5-C6 138°; S2-C4-C11-C12 -108°	0.00
2	C1-S2-C4-C5 -60°; S2-C4-C5-C6 -66°; S2-C4-C11-C12 -140°	0.90
3	C1-S2-C4-C5 51°; S2-C4-C5-C6 -101°; S2-C4-C11-C12 -178°	1.61
4	C1-S2-C4-C5 45°; S2-C4-C5-C6 62°; S2-C4-C11-C12 -108°	2.12

### C[S@](=O)[C@@H](c1ccccc1)c1ccc(Cl)cc1

conformer	shape	relative energy (kcal/mol)
1	C1-S2-C4-C5 57°; S2-C4-C5-C6 -109°; S2-C4-C11-C12 -45°	0.00
2	C1-S2-C4-C5 174°; S2-C4-C5-C6 -141°; S2-C4-C11-C12 -66°	1.10
3	C1-S2-C4-C5 -90°; S2-C4-C5-C6 27°; S2-C4-C11-C12 -105°	1.42
4	C1-S2-C4-C5 -88°; S2-C4-C5-C6 70°; S2-C4-C11-C12 63°	1.70

### N#CC[C@H](N)C(=O)NCCCl

conformer	shape	relative energy (kcal/mol)
1	C2-C3-C4-N5 -58°; C3-C4-N5-H15 71°; C3-C4-C6-O7 -35°; C4-C6-N8-C9 173°; C6-N8-C9-C10 -77°	0.00
2	C2-C3-C4-N5 -61°; C3-C4-N5-H15 48°; C3-C4-C6-O7 -71°; C4-C6-N8-C9 -172°; C6-N8-C9-C10 72°	0.31
3	C2-C3-C4-N5 -62°; C3-C4-N5-H15 165°; C3-C4-C6-O7 -75°; C4-C6-N8-C9 178°; C6-N8-C9-C10 -79°	0.48
4	C2-C3-C4-N5 53°; C3-C4-N5-H15 78°; C3-C4-C6-O7 -39°; C4-C6-N8-C9 179°; C6-N8-C9-C10 79°	0.90
5	C2-C3-C4-N5 -58°; C3-C4-N5-H15 71°; C3-C4-C6-O7 -31°; C4-C6-N8-C9 176°; C6-N8-C9-C10 80°	1.07

### CC(=O)[C@]1(NC(=O)Nc2ncno2)CCCS[C@H]1C(=O)O

conformer	shape	relative energy (kcal/mol)
1	C1-C2-C4-N5 143°; C2-C4-N5-C6 -52°; C4-N5-C6-O7 -5°; N5-C6-N8-C9 -2°; C6-N8-C9-N10 4°; C2 on C4 equatorial; N5 on C4 axial; C19 on C18 equatorial; hydrogen bond N5-H···N10 2.01 Å	0.00
2	C1-C2-C4-N5 -23°; C2-C4-N5-C6 -62°; C4-N5-C6-O7 7°; N5-C6-N8-C9 -4°; C6-N8-C9-N10 -176°; C2 on C4 equatorial; N5 on C4 axial; C19 on C18 equatorial	1.45
3	C1-C2-C4-N5 34°; C2-C4-N5-C6 -88°; C4-N5-C6-O7 4°; N5-C6-N8-C9 -177°; C6-N8-C9-N10 -157°; C2 on C4 equatorial; N5 on C4 axial; C19 on C18 equatorial; hydrogen bond N5-H···O20 2.03 Å	3.19
4	C1-C2-C4-N5 -122°; C2-C4-N5-C6 54°; C4-N5-C6-O7 -3°; N5-C6-N8-C9 -179°; C6-N8-C9-N10 -163°; C2 on C4 axial; N5 on C4 equatorial; C19 on C18 axial	5.33
5	C1-C2-C4-N5 -166°; C2-C4-N5-C6 167°; C4-N5-C6-O7 -11°; N5-C6-N8-C9 -3°; C6-N8-C9-N10 1°; C2 on C4 equatorial; N5 on C4 axial; C19 on C18 equatorial; hydrogen bond N5-H···O3 1.99 Å; hydrogen bond N5-H···N10 1.99 Å; hydrogen bond O21-H···O7 1.87 Å	6.13